Gate cut from calcium oxide, Ca13O13, heated, 1.5 ps at each temperature, computed

temperature (K)	bonds left from before heating	pieces	outcome
300	100%	1	bends but holds
700	100%	1	bends but holds
1100	100%	1	bends but holds
1600	91%	1	bends but holds
2200	83%	1	rearranges

Relaxed (Å):
Ca -9.20 0.02 7.35
O -7.51 0.03 8.37
O -9.03 -0.08 1.38
Ca -8.14 -0.08 3.32
O -8.17 -0.05 5.50
Ca -6.24 -0.04 6.65
Ca -7.31 -0.06 0.40
O -6.20 -0.06 2.19
Ca -4.34 -0.02 3.34
O -4.37 -0.02 5.53
O -2.17 0.07 3.39
Ca -2.17 0.07 5.59
Ca 0.00 0.06 3.33
O -0.00 0.05 5.54
O 2.18 -0.03 3.40
Ca 2.17 -0.05 5.60
Ca 7.32 0.10 0.43
O 6.21 0.06 2.22
Ca 4.35 0.01 3.36
O 4.36 0.00 5.55
O 9.04 0.09 1.41
Ca 8.15 0.05 3.35
O 8.17 0.02 5.53
Ca 6.24 0.02 6.67
Ca 9.19 -0.02 7.38
O 7.50 -0.02 8.40